Computed electron affinities of radicals (isolated molecules, 298.15 K, machine-learned potential, ±1.9 kJ/mol):

| radical | anion | electron affinity (kJ/mol) |
| --- | --- | --- |
| O=C[C]1CNCO1 | O=C[C-]1CNCO1 | 122 |
| O=CC1C[N]CO1 | O=CC1C[N-]CO1 | 152 |
| O=C[C]1SCC1(O)NO | O=C[C-]1SCC1(O)NO | 218 |
| [O]C1(NO)CSC1C=O | O=CC1SCC1([O-])NO | 354 |